Tautomeric equilibria, computed (isolated molecules, 298.15 K, ±1.9 kJ/mol)

| tautomer A | tautomer B | ΔH (A to B) (kJ/mol) | ΔG (A to B) (kJ/mol) | B at equilibrium (%) |
| --- | --- | --- | --- | --- |
| O=C1CCC1B(O)O | OB(O)C1=C(O)CC1 | 43 | 43 | <1 |
| O=C1CCC1B(O)O | OB(O)C1CC=C1O | 75 | 76 | <1 |
| C=Cc1nc(OC(C)=O)cs1 | C=Cc1nc(OC(=C)O)cs1 | 101 | 104 | <1 |
| NNc1[nH]cnc1O | NNc1nc[nH]c1O | 2 | 5 | 13 |
| CSC1C(=O)NC1OC(C)=O | C=C(O)OC1N=C(O)C1SC | 178 | 181 | <1 |
| CSC1C(=O)NC1OC(C)=O | CSC1=C(O)NC1OC(C)=O | 122 | 122 | <1 |
| CSC1C(=O)NC1OC(C)=O | C=C(O)OC1NC(=O)C1SC | 111 | 114 | <1 |
| CSC1C(=O)NC1OC(C)=O | CSC1C(O)=NC1OC(C)=O | 74 | 76 | <1 |
| COC(=O)CNCC(F)(F)F | COC(O)=CNCC(F)(F)F | 109 | 108 | <1 |
| CCC(N)C(=O)OCN | CCC(N)=C(O)OCN | 97 | 98 | <1 |
| CCC(N)C(=O)OCN | CC=C(N)C(O)OCN | 94 | 92 | <1 |
| CCC(N)C(=O)OCN | CCC(=N)C(O)OCN | 84 | 84 | <1 |